# Conformers (computed, gas phase, atoms numbered as in the SMILES, hydrogens last, from a machine-learned potential, ±0.4 kJ/mol)

## C[C@]12NCC[C@H]1NCC[C@H]2C[C@@H]1CCCC[C@@](N)(C#N)C1

conformer	shape	energy above the lowest (kJ/mol)
1	C9-C10-C11-C12 -57°; C10-C11-C12-C13 -56°; C16-C17-N18-H48 174°; C1 on C2 equatorial; N3 on C2 axial; C5 on C6 equatorial; C11 on C10 equatorial	0.00
2	C9-C10-C11-C12 -57°; C10-C11-C12-C13 -57°; C16-C17-N18-H48 174°; C1 on C2 equatorial; N3 on C2 axial; C5 on C6 equatorial; C11 on C10 equatorial	8.68
3	C9-C10-C11-C12 80°; C10-C11-C12-C13 -67°; C16-C17-N18-H48 174°; C1 on C2 equatorial; N3 on C2 axial; C5 on C6 equatorial; C11 on C10 equatorial	12.09
4	C9-C10-C11-C12 -76°; C10-C11-C12-C13 78°; C16-C17-N18-H48 172°; C1 on C2 equatorial; N3 on C2 axial; C5 on C6 equatorial; C11 on C10 equatorial	15.46
5	C9-C10-C11-C12 -61°; C10-C11-C12-C13 -130°; C16-C17-N18-H48 -75°; C1 on C2 equatorial; N3 on C2 axial; C5 on C6 equatorial; C11 on C10 equatorial	17.28

## C[C@]12NCC[C@H]1NCC[C@@H]2C[C@H]1CCCC[C@@](N)(C#N)C1

conformer	shape	energy above the lowest (kJ/mol)
1	C9-C10-C11-C12 179°; C10-C11-C12-C13 173°; C16-C17-N18-H48 -170°; C1 on C2 axial; N3 on C2 equatorial; C5 on C6 axial; C11 on C10 equatorial; hydrogen bond N18-H···N3 2.27 Å	0.00
2	C9-C10-C11-C12 178°; C10-C11-C12-C13 178°; C16-C17-N18-H48 57°	8.60
3	C9-C10-C11-C12 177°; C10-C11-C12-C13 -178°; C16-C17-N18-H48 64°	13.36
4	C9-C10-C11-C12 52°; C10-C11-C12-C13 55°; C16-C17-N18-H48 178°; C1 on C2 equatorial; N3 on C2 axial; C5 on C6 equatorial; C11 on C10 axial	21.33
5	C9-C10-C11-C12 73°; C10-C11-C12-C13 73°; C16-C17-N18-H48 -72°	26.69

## C[C@]12NCC[C@@H]1NCC[C@H]2C[C@@H]1CCCC[C@@](N)(C#N)C1

conformer	shape	energy above the lowest (kJ/mol)
1	C9-C10-C11-C12 -53°; C10-C11-C12-C13 -53°; C16-C17-N18-H48 52°; C1 on C2 axial; N3 on C2 equatorial; C5 on C6 equatorial; C11 on C10 axial	0.00
2	C9-C10-C11-C12 -53°; C10-C11-C12-C13 -53°; C16-C17-N18-H48 176°; C1 on C2 axial; N3 on C2 equatorial; C5 on C6 equatorial; C11 on C10 axial	8.28
3	C9-C10-C11-C12 -172°; C10-C11-C12-C13 164°; C16-C17-N18-H48 -173°; C1 on C2 axial; N3 on C2 equatorial; C5 on C6 equatorial; C11 on C10 axial	10.63
4	C9-C10-C11-C12 -109°; C10-C11-C12-C13 -69°; C16-C17-N18-H48 176°; C1 on C2 axial; N3 on C2 equatorial; C5 on C6 equatorial; C11 on C10 axial	14.34
5	C9-C10-C11-C12 -54°; C10-C11-C12-C13 -63°; C16-C17-N18-H48 178°	15.84